Bond dissociation enthalpies (computed, isolated molecules, 298.15 K, ±2 kJ/mol)

C#CCNC(=O)NCC(F)(F)F:

bond  radicals formed                 bond dissociation enthalpy (kJ/mol)
C-C   [C]#C + [CH2]NC(=O)NCC(F)(F)F   487.8
C-N   C#C[CH2] + [NH]C(=O)NCC(F)(F)F  327.0
C-N   C#CC[NH] + O=[C]NCC(F)(F)F      398.4
C-N   C#CCN[C]=O + [NH]CC(F)(F)F      397.5
C-N   C#CCNC([NH])=O + [CH2]C(F)(F)F  385.4
C-C   C#CCNC(=O)N[CH2] + F[C](F)F     389.2
C-F   C#CCNC(=O)NC[C](F)F + [F]       534.8
C-H   [C]#CCNC(=O)NCC(F)(F)F + [H]    557.4
C-H   C#C[CH]NC(=O)NCC(F)(F)F + [H]   344.8
N-H   C#CC[N]C(=O)NCC(F)(F)F + [H]    431.0
N-H   C#CCNC(=O)[N]CC(F)(F)F + [H]    430.4
C-H   C#CCNC(=O)N[CH]C(F)(F)F + [H]   395.6

C#CCNC(=O)NCC1CC1:

bond  radicals formed              bond dissociation enthalpy (kJ/mol)
C-C   [C]#C + [CH2]NC(=O)NCC1CC1   486.1
C-N   C#C[CH2] + [NH]C(=O)NCC1CC1  321.0
C-N   C#CC[NH] + O=[C]NCC1CC1      391.1
C-N   C#CCN[C]=O + [NH]CC1CC1      394.0
C-N   C#CCNC([NH])=O + [CH2]C1CC1  369.9
C-C   C#CCNC(=O)N[CH2] + [CH]1CC1  387.4
C-H   [C]#CCNC(=O)NCC1CC1 + [H]    556.1
C-H   C#C[CH]NC(=O)NCC1CC1 + [H]   342.5
N-H   C#CC[N]C(=O)NCC1CC1 + [H]    425.2
N-H   C#CCNC(=O)[N]CC1CC1 + [H]    426.9
C-H   C#CCNC(=O)N[CH]C1CC1 + [H]   389.0
C-H   C#CCNC(=O)NC[C]1CC1 + [H]    445.1
C-H   C#CCNC(=O)NCC1[CH]C1 + [H]   453.7

C#CCNC(=O)NCC=O:

bond  radicals formed            bond dissociation enthalpy (kJ/mol)
C-C   [C]#C + [CH2]NC(=O)NCC=O   486.9
C-N   C#C[CH2] + [NH]C(=O)NCC=O  326.1
C-N   C#CC[NH] + O=[C]NCC=O      396.6
C-N   C#CCN[C]=O + [NH]CC=O      398.6
C-N   C#CCNC([NH])=O + [CH2]C=O  354.7
C-C   C#CCNC(=O)N[CH2] + [CH]=O  326.4
C-H   [C]#CCNC(=O)NCC=O + [H]    556.6
C-H   C#C[CH]NC(=O)NCC=O + [H]   345.1
N-H   C#CC[N]C(=O)NCC=O + [H]    430.7
N-H   C#CCNC(=O)[N]CC=O + [H]    436.6
C-H   C#CCNC(=O)N[CH]C=O + [H]   328.9
C-H   C#CCNC(=O)NC[C]=O + [H]    384.0

C#CCNC(=O)NCCN:

bond  radicals formed            bond dissociation enthalpy (kJ/mol)
C-C   [C]#C + [CH2]NC(=O)NCCN    488.1
C-N   C#C[CH2] + [NH]C(=O)NCCN   323.7
C-N   C#CC[NH] + NCCN[C]=O       393.1
C-N   C#CCN[C]=O + [NH]CCN       398.2
C-N   C#CCNC([NH])=O + [CH2]CN   390.9
C-C   C#CCNC(=O)N[CH2] + [CH2]N  327.7
C-N   C#CCNC(=O)NC[CH2] + [NH2]  369.4
C-H   [C]#CCNC(=O)NCCN + [H]     555.1
C-H   C#C[CH]NC(=O)NCCN + [H]    342.5
N-H   C#CC[N]C(=O)NCCN + [H]     428.2
N-H   C#CCNC(=O)[N]CCN + [H]     434.6
C-H   C#CCNC(=O)N[CH]CN + [H]    388.6
C-H   C#CCNC(=O)NC[CH]N + [H]    392.0
N-H   C#CCNC(=O)NCC[NH] + [H]    417.6

C#CCNC(=O)NCN:

bond  radicals formed           bond dissociation enthalpy (kJ/mol)
C-C   [C]#C + [CH2]NC(=O)NCN    487.5
C-N   C#C[CH2] + [NH]C(=O)NCN   322.8
C-N   C#CC[NH] + NCN[C]=O       393.6
C-N   C#CCN[C]=O + [NH]CN       396.5
C-N   C#CCNC([NH])=O + [CH2]N   366.9
C-N   C#CCNC(=O)N[CH2] + [NH2]  348.9
C-H   [C]#CCNC(=O)NCN + [H]     556.7
C-H   C#C[CH]NC(=O)NCN + [H]    342.6
N-H   C#CC[N]C(=O)NCN + [H]     427.6
N-H   C#CCNC(=O)[N]CN + [H]     431.0
C-H   C#CCNC(=O)N[CH]N + [H]    385.8
N-H   C#CCNC(=O)NC[NH] + [H]    428.7

C#CCNC(=O)NCN(C)C:

bond  radicals formed              bond dissociation enthalpy (kJ/mol)
C-C   [C]#C + [CH2]NC(=O)NCN(C)C   487.5
C-N   C#C[CH2] + CN(C)CNC([NH])=O  331.1
C-N   C#CC[NH] + CN(C)CN[C]=O      399.0
C-N   C#CCN[C]=O + CN(C)C[NH]      405.3
C-N   C#CCNC([NH])=O + [CH2]N(C)C  366.4
C-N   C#CCNC(=O)N[CH2] + C[N]C     326.8
C-N   C#CCNC(=O)NC[N]C + [CH3]     341.5
C-H   [C]#CCNC(=O)NCN(C)C + [H]    558.2
C-H   C#C[CH]NC(=O)NCN(C)C + [H]   342.0
N-H   C#CC[N]C(=O)NCN(C)C + [H]    438.5
N-H   C#CCNC(=O)[N]CN(C)C + [H]    439.0
C-H   C#CCNC(=O)N[CH]N(C)C + [H]   390.0
C-H   C#CCNC(=O)NCN([CH2])C + [H]  396.6